Torsional profiles, computed (gas phase, the rest relaxed at each angle, atoms numbered as in the SMILES, hydrogens last, ±0.4 kJ/mol)

**FC(F)(F)c1cccs1**

| F1-C2-C5-C6 angle (degrees) | relative energy (kJ/mol) |
| --- | --- |
| 0 | 0 |
| 30 | 1 |
| 60 | 2 |
| 90 | 1 |
| 120 | 0 |
| 150 | 1 |
| 180 | 2 |
| 210 | 1 |
| 240 | 0 |
| 270 | 1 |
| 300 | 2 |
| 330 | 1 |

**O=C1CC[C@@H]([C@@H]2CO2)N1**

| C4-C5-C6-C7 angle (degrees) | relative energy (kJ/mol) |
| --- | --- |
| 0 | 14 |
| 30 | 11 |
| 60 | 13 |
| 90 | 15 |
| 120 | 7 |
| 150 | 10 |
| 180 | 18 |
| 210 | 15 |
| 240 | 3 |
| 270 | 0 |
| 300 | 10 |
| 330 | 17 |

**CC#CCCO**

| C3-C4-C5-O6 angle (degrees) | relative energy (kJ/mol) |
| --- | --- |
| 0 | 22 |
| 30 | 10 |
| 60 | 0 |
| 90 | 9 |
| 120 | 20 |
| 150 | 13 |
| 180 | 6 |
| 210 | 13 |
| 240 | 20 |
| 270 | 9 |
| 300 | 0 |
| 330 | 10 |

**FC[C@@H]1CC=CCC1**

| F1-C2-C3-C4 angle (degrees) | relative energy (kJ/mol) |
| --- | --- |
| 0 | 19 |
| 30 | 12 |
| 60 | 1 |
| 90 | 8 |
| 120 | 20 |
| 150 | 11 |
| 180 | 0 |
| 210 | 5 |
| 240 | 15 |
| 270 | 9 |
| 300 | 0 |
| 330 | 8 |